Enthalpies of homolysis of CCCC(C)OO (calculated, isolated molecules, 298.15 K, some bonds left out, machine-learned potential, ±0.019 eV)

bond  radicals formed                       enthalpy of homolysis (eV)
C-C   methyl radical, [CH3] + [CH2]CC(C)OO  3.880
C-C   ethyl radical, [CH2]C + [CH2]C(C)OO   3.881
C-O   C[CH]CCC + [O]O                       3.097
O-O   CCCC(C)[O] + hydroxyl radical, [OH]   1.955
C-H   [CH2]CCC(C)OO + hydrogen atom, [H]    4.403
C-H   C[CH]CC(C)OO + hydrogen atom, [H]     4.292
C-H   CC[CH]C(C)OO + hydrogen atom, [H]     4.316
C-H   [CH2]C(CCC)OO + hydrogen atom, [H]    4.454
O-H   CCCC(C)O[O] + hydrogen atom, [H]      3.665